# Enthalpies of homolysis of CSC1CC1C1CC1, calculated (gas phase, 298.15 K, machine-learned potential, ±0.5 kcal/mol)

| bond | radicals formed | enthalpy of homolysis (kcal/mol) |
| --- | --- | --- |
| C-S | methyl radical, [CH3] + [S]C1CC1C1CC1 | 69.8 |
| C-S | C[S] + [CH]1CC1C1CC1 | 82.3 |
| C-H | [CH2]SC1CC1C1CC1 + hydrogen atom, [H] | 94.0 |
| C-H | CS[C]1CC1C1CC1 + hydrogen atom, [H] | 99.1 |
| C-H | CSC1CC1[C]1CC1 + hydrogen atom, [H] | 103.7 |
| C-H | CSC1C[C]1C1CC1 + hydrogen atom, [H] | 103.8 |
| C-C | CSC1[CH]C1 + [CH]1CC1 | 107.3 |
| C-H | CSC1[CH]C1C1CC1 + hydrogen atom, [H] | 108.2 |
| C-H | CSC1CC1C1[CH]C1 + hydrogen atom, [H] | 108.4 |